Geometry and vibrations of Clc1ccc([C@H]2C=CCC[C@@H]2Cl)cc1, C12H12Cl2 (calculated, isolated molecules, Å, at the energy minimum):

Vibrational wavenumbers, cm⁻¹: 38, 48, 62, 139, 144, 199, 229, 270, 306, 351, 373, 388, 415, 422, 462, 542, 552, 639, 655, 703, 727, 735, 802, 840, 840, 855, 887, 934, 964, 979, 982, 990, 1003, 1036, 1055, 1097, 1117, 1120, 1122, 1187, 1197, 1216, 1220, 1240, 1273, 1282, 1305, 1318, 1348, 1364, 1375, 1386, 1421, 1441, 1485, 1500, 1530, 1622, 1646, 1699, 3023, 3024, 3046, 3073, 3077, 3110, 3157, 3172, 3178, 3184, 3210, 3212
Zero-point energy: 548 kJ/mol
Entropy at 298.15 K (vibrations below 60 cm^-1 counted as 60): 467.1 J/(mol K)
Rotational constants (GHz): 1.155, 0.274, 0.240

26
Clc1ccc([C@H]2C=CCC[C@@H]2Cl)cc1 C12H12Cl2
Cl 0.3011 1.5996 -2.3006
H -0.0932 -1.0450 -1.4981
C -2.2029 0.8154 -1.6112
H -0.7631 1.6172 -0.2238
H 4.3730 -0.8373 -0.2520
C 2.2584 0.3039 2.1406
H 2.2287 -1.0633 -1.4696
H -0.9937 -1.9785 0.8259
H -2.2049 0.0791 -2.4176
C 2.2334 -0.6841 -0.4564
C -2.6090 -0.7576 0.2888
H -4.1220 0.0978 -0.9447
C -0.7957 0.9153 -1.0574
C -1.3300 -1.1339 0.2368
C -3.1645 0.3853 -0.5078
C 1.0596 0.1653 1.4527
C 3.4425 -0.0616 1.5139
H 2.2790 0.6834 3.1514
H -3.3770 1.2269 0.1582
H -3.2909 -1.3013 0.9309
C 3.4423 -0.5568 0.2184
H 0.1336 0.4374 1.9438
H -2.5014 1.7717 -2.0375
Cl 4.9416 0.0952 2.3673
C -0.2759 -0.4471 -0.5996
C 1.0311 -0.3271 0.1478